Heats of reaction, calculated (gas phase, 298.15 K, machine-learned potential, ±3 kJ/mol)

reaction	type	ΔH (kJ/mol)	ΔG (kJ/mol)	log10 K
O=CCC1CCC1 + CN -> CN=CCC1CCC1 + O	imine formation with methylamine	-19.7	-13.9	2.4
COC(=O)CC(O)CC1CC1 + [H][H] -> COC(=O)CC(O)CC(C)C	opening of the three-membered ring with hydrogen	-156.8	-123.2	21.6
O=C(O)CNC(=O)CC(=O)O -> CNC(=O)CC(=O)O + O=C=O	loss of carbon dioxide	-28.5	-77.0	13.5
Cc1nnnc2c(F)cc(C[N+](=O)[O-])cc12 + ClCl -> O=[N+]([O-])Cc1cc(F)c2nnnc(CCl)c2c1 + Cl	chlorination of a saturated carbon	-103.2	-99.9	17.5
Nc1ccc2cc(C=O)oc2c1 + CO -> COC(O)c1cc2ccc(N)cc2o1	addition of methanol to the carbonyl group	-33.7	18.3	-3.2